Conformers, computed (gas phase, atoms numbered as in the SMILES, hydrogens last, ±0.1 kcal/mol):

CC(=O)O[C@H]1CCC(=O)[C@H](C(N)=O)C1

| conformer | shape | relative energy (kcal/mol) |
| --- | --- | --- |
| 1 | C1-C2-O4-C5 178°; C2-O4-C5-C6 82°; C8-C10-C11-N12 -8°; C10-C11-N12-H24 178°; hydrogen bond N12-H···O9 1.92 Å | 0.00 |
| 2 | C1-C2-O4-C5 178°; C2-O4-C5-C6 156°; C8-C10-C11-N12 -17°; C10-C11-N12-H24 177°; hydrogen bond N12-H···O9 1.93 Å | 0.18 |
| 3 | C1-C2-O4-C5 179°; C2-O4-C5-C6 80°; C8-C10-C11-N12 54°; C10-C11-N12-H24 -4° | 0.60 |
| 4 | C1-C2-O4-C5 177°; C2-O4-C5-C6 79°; C8-C10-C11-N12 55°; C10-C11-N12-H24 -14°; hydrogen bond N12-H···O9 2.18 Å | 1.84 |

CC(=O)O[C@H]1CCC(=O)[C@@H](C=O)C1

| conformer | shape | relative energy (kcal/mol) |
| --- | --- | --- |
| 1 | C1-C2-O4-C5 174°; C2-O4-C5-C6 161°; C8-C10-C11-O12 135° | 0.00 |
| 2 | C1-C2-O4-C5 -180°; C2-O4-C5-C6 81°; C8-C10-C11-O12 129° | 0.92 |
| 3 | C1-C2-O4-C5 179°; C2-O4-C5-C6 157°; C8-C10-C11-O12 127° | 1.03 |
| 4 | C1-C2-O4-C5 180°; C2-O4-C5-C6 81°; C8-C10-C11-O12 -132° | 1.67 |
| 5 | C1-C2-O4-C5 -180°; C2-O4-C5-C6 157°; C8-C10-C11-O12 -129° | 1.82 |

CC(=O)O[C@H]1CCC(=O)[C@@H](CO)C1

| conformer | shape | relative energy (kcal/mol) |
| --- | --- | --- |
| 1 | C1-C2-O4-C5 -180°; C2-O4-C5-C6 81°; C8-C10-C11-O12 -63°; C10-C11-O12-H25 66°; hydrogen bond O12-H···O9 2.13 Å | 0.00 |
| 2 | C1-C2-O4-C5 179°; C2-O4-C5-C6 157°; C8-C10-C11-O12 -62°; C10-C11-O12-H25 66°; hydrogen bond O12-H···O9 2.13 Å | 0.05 |
| 3 | C1-C2-O4-C5 -179°; C2-O4-C5-C6 81°; C8-C10-C11-O12 -62°; C10-C11-O12-H25 66°; hydrogen bond O12-H···O9 2.13 Å | 0.26 |
| 4 | C1-C2-O4-C5 -180°; C2-O4-C5-C6 81°; C8-C10-C11-O12 -176°; C10-C11-O12-H25 179° | 2.31 |
| 5 | C1-C2-O4-C5 -179°; C2-O4-C5-C6 -64°; C8-C10-C11-O12 -63°; C10-C11-O12-H25 67°; hydrogen bond O12-H···O9 2.14 Å | 2.79 |

CC(=O)O[C@H]1CCC(=O)[C@H](Cc2ccccc2)C1

| conformer | shape | relative energy (kcal/mol) |
| --- | --- | --- |
| 1 | C1-C2-O4-C5 -179°; C2-O4-C5-C6 81°; C8-C10-C11-C12 76°; C10-C11-C12-C13 -98° | 0.00 |
| 2 | C1-C2-O4-C5 179°; C2-O4-C5-C6 158°; C8-C10-C11-C12 -79°; C10-C11-C12-C13 -95° | 0.08 |
| 3 | C1-C2-O4-C5 179°; C2-O4-C5-C6 157°; C8-C10-C11-C12 62°; C10-C11-C12-C13 82° | 2.31 |
| 4 | C1-C2-O4-C5 177°; C2-O4-C5-C6 161°; C8-C10-C11-C12 171°; C10-C11-C12-C13 -77° | 2.50 |
| 5 | C1-C2-O4-C5 180°; C2-O4-C5-C6 157°; C8-C10-C11-C12 -70°; C10-C11-C12-C13 84° | 2.76 |

CC(=O)O[C@H]1CCC(=O)[C@H](N(C)C)C1

| conformer | shape | relative energy (kcal/mol) |
| --- | --- | --- |
| 1 | C1-C2-O4-C5 180°; C2-O4-C5-C6 159°; C8-C10-N11-C12 161° | 0.00 |
| 2 | C1-C2-O4-C5 -179°; C2-O4-C5-C6 81°; C8-C10-N11-C12 161° | 0.08 |
| 3 | C1-C2-O4-C5 -179°; C2-O4-C5-C6 81°; C8-C10-N11-C12 67° | 0.31 |
| 4 | C1-C2-O4-C5 -179°; C2-O4-C5-C6 83°; C8-C10-N11-C12 64° | 2.37 |
| 5 | C1-C2-O4-C5 -180°; C2-O4-C5-C6 75°; C8-C10-N11-C12 73° | 2.39 |

CC(=O)O[C@H]1CCC(=O)[C@@H](N(C)C)C1

| conformer | shape | relative energy (kcal/mol) |
| --- | --- | --- |
| 1 | C1-C2-O4-C5 179°; C2-O4-C5-C6 158°; C8-C10-N11-C12 -161° | 0.00 |
| 2 | C1-C2-O4-C5 -179°; C2-O4-C5-C6 81°; C8-C10-N11-C12 -161° | 0.10 |
| 3 | C1-C2-O4-C5 180°; C2-O4-C5-C6 157°; C8-C10-N11-C12 -67° | 0.22 |
| 4 | C1-C2-O4-C5 -179°; C2-O4-C5-C6 80°; C8-C10-N11-C12 58° | 2.05 |
| 5 | C1-C2-O4-C5 179°; C2-O4-C5-C6 162°; C8-C10-N11-C12 -70° | 2.27 |